**Enthalpies of isomers (calculated, gas phase, 298.15 K)**

C8H7F3O2 (±1 kJ/mol):

isomer: enthalpy above the lowest of these (kJ/mol)
- C#CC/C=C/C(=O)COC(F)(F)F: 0.0
- C#CC/C=C\C(=O)COC(F)(F)F: 8.2

C14H27NO4Si (±1.3 kJ/mol):

- C[C@]12CC[C@H]([Si](C)(C)C)[C@H](O)[C@H]1[C@H]([N+](=O)[O-])CCCO2: 0.0
- C[C@]12CC[C@@H]([Si](C)(C)C)[C@H](O)[C@H]1[C@H]([N+](=O)[O-])CCCO2: 5.7
- C[C@]12CC[C@@H]([Si](C)(C)C)[C@H](O)[C@@H]1[C@@H]([N+](=O)[O-])CCCO2: 14.9
- C[C@]12CC[C@H]([Si](C)(C)C)[C@@H](O)[C@H]1[C@H]([N+](=O)[O-])CCCO2: 10.7

C12H17N3OS3 (±3 kJ/mol):

- CS[C@]12CC[C@H]1SC[C@H](NC(=O)Nc1ccsn1)C2: 0.0
- C[C@H]1CS[C@H]2CCCO[C@]2(/N=N/c2scnc2S)C1: 137.4
- O=C(S[C@H]1CCC[C@H]2CCCS[C@@H]2C1)c1nnns1: 123.4

C17H26N2S (±4 kJ/mol):

- c1ccc(CS[C@H]2CNCC[C@H]3CNCC[C@@H]3C2)cc1: 0.0
- CS[C@H]1CC[C@H]2CC[C@@H](Cc3cccnn3)CC[C@@H]2C1: 17.6

C10H10FNO3 (±1 kJ/mol):

- O=C(O)[C@H](Nc1ccc(F)cc1)[C@@H]1CO1: 0.0
- O=C(O)[C@H](Nc1ccc(F)cc1)[C@H]1CO1: 1.8

C6H9NO4S (±0.9 kJ/mol):

- C=C[C@H](O/C=C\[S@@](C)=O)[N+](=O)[O-]: 17.9
- C=C[C@H](O/C=C\[S@](C)=O)[N+](=O)[O-]: 10.4
- C=C[C@H](O/C=C/[S@@](C)=O)[N+](=O)[O-]: 0.0
- C=C[C@H](O/C=C/[S@](C)=O)[N+](=O)[O-]: 3.6

C14H23N3O4 (±1.3 kJ/mol):

- O=C[C@]12CCC[C@H](C(=O)N[C@@H]3CCCCN3)[C@]1(O)NCO2: 36.3
- O=C[C@]12CCC[C@@H](C(=O)N[C@H]3CCCCN3)[C@]1(O)NCO2: 40.8
- O=C[C@]12CCC[C@H](C(=O)N[C@@H]3CCCCN3)[C@@]1(O)NCO2: 0.0

C12H11NO3 (±1.1 kJ/mol):

- CC(=O)O/C=C/[C@H](O)c1ccc(C#N)cc1: 0.0
- CC(=O)O/C=C\[C@H](O)c1ccc(C#N)cc1: 1.6